# Calculated deprotonation enthalpies of C=C(C)CC(N)(O)C(=O)O (isolated molecules, 298.15 K, ±2 kJ/mol)

ion formed	atom	deprotonation enthalpy (kJ/mol)
C=C(C)CC(N)(O)C(=O)[O-]	O	1382.7